**Reaction energies (calculated, gas phase, 298.15 K, ±3 kJ/mol)**

reaction                                                                        type                                ΔH (kJ/mol)  Gibbs energy of reaction (kJ/mol)  log10 K
CC(C)CC(=O)CCl + hydrogen ([H][H]) → CC(C)CC(O)CCl                              hydrogenation of the C=O bond       -74          -35                                6.2
CC(C)CC(=O)CCl + chlorine (ClCl) → CC(C)(Cl)CC(=O)CCl + hydrogen chloride (Cl)  chlorination of a saturated carbon  -134         -128                               22.5
CC(C)CC(=O)CCl + methylamine (CN) → CN=C(CCl)CC(C)C + water (O)                 imine formation with methylamine    -6           0                                  0.0
CC(C)CC(=O)CCl + chlorine (ClCl) → CC(CCl)CC(=O)CCl + hydrogen chloride (Cl)    chlorination of a saturated carbon  -123         -120                               20.9